# Conformers of CC(=O)NC[C@@](N)(C#N)NC(C)=O, calculated (isolated molecules, atoms numbered as in the SMILES, hydrogens last, from a machine-learned potential, ±0.004 eV)

| conformer | shape | ΔE (eV) |
| --- | --- | --- |
| 1 | C1-C2-N4-C5 -179°; C2-N4-C5-C6 -86°; N4-C5-C6-N7 -170°; C5-C6-N7-H20 -64°; C5-C6-N10-C11 -179°; hydrogen bond N7-H···O13 2.28 Å; hydrogen bond N10-H···O3 1.94 Å | 0.000 |
| 2 | C1-C2-N4-C5 -177°; C2-N4-C5-C6 88°; N4-C5-C6-N7 58°; C5-C6-N7-H20 -172°; C5-C6-N10-C11 177°; hydrogen bond N7-H···O13 2.12 Å; hydrogen bond N10-H···O3 1.99 Å | 0.033 |
| 3 | C1-C2-N4-C5 177°; C2-N4-C5-C6 86°; N4-C5-C6-N7 -77°; C5-C6-N7-H20 22°; C5-C6-N10-C11 -66°; hydrogen bond N7-H···O3 2.01 Å | 0.103 |
| 4 | C1-C2-N4-C5 -178°; C2-N4-C5-C6 -77°; N4-C5-C6-N7 83°; C5-C6-N7-H20 88°; C5-C6-N10-C11 -46°; hydrogen bond N7-H···O3 2.02 Å | 0.132 |
| 5 | C1-C2-N4-C5 -175°; C2-N4-C5-C6 -89°; N4-C5-C6-N7 63°; C5-C6-N7-H20 133°; C5-C6-N10-C11 -57°; hydrogen bond N7-H···O3 2.05 Å | 0.172 |